**Calculated tautomeric equilibria (isolated molecules, 298.15 K, ±1.7 kJ/mol)**

| tautomer A | tautomer B | ΔH (A to B) (kJ/mol) | ΔG (A to B) (kJ/mol) |
| --- | --- | --- | --- |
| CC(=O)C1CCCC(CN)N1 | C=C(O)C1CCCC(CN)N1 | 37 | 40 |
| CC(=O)C1CCCC(CN)N1 | CC(O)=C1CCCC(CN)N1 | 42 | 38 |
| COC(=O)C(O)C1CC1 | COC(O)C(=O)C1CC1 | 48 | 47 |
| COC(=O)C(O)C1CC1 | COC(O)C(O)=C1CC1 | 150 | 147 |
| COC(=O)C(O)C1CC1 | COC(O)=C(O)C1CC1 | 115 | 113 |